# Calculated electron affinities of radicals (isolated molecules, 298.15 K, ±0.6 kcal/mol)

| radical | anion | electron affinity (kcal/mol) |
| --- | --- | --- |
| O=S(=O)([N]CF)c1ccccc1 | O=S(=O)([N-]CF)c1ccccc1 | 82.8 |
| O=S(=O)([N]CO)c1cccc(-c2ccccc2)c1 | O=S(=O)([N-]CO)c1cccc(-c2ccccc2)c1 | 81.7 |
| O=S(=O)([N]CO)c1cccc(O)c1 | O=S(=O)([N-]CO)c1cccc(O)c1 | 82.2 |
| [O]c1cccc(S(=O)(=O)NCO)c1 | O=S(=O)(NCO)c1cccc([O-])c1 | 69.4 |